Conformers, calculated (gas phase, atoms numbered as in the SMILES, hydrogens last, from a machine-learned potential, ±0.004 eV):

CC(=O)c1ccccc1C[C@@H](C(=O)O)c1nnno1:

{"conformer": "1", "shape": "C1-C2-C4-C5 21°; C8-C9-C10-C11 97°; C9-C10-C11-C12 179°; C10-C11-C12-O13 -7°; C11-C12-O14-H30 180°", "delta_e_ev": 0.000}
{"conformer": "2", "shape": "C1-C2-C4-C5 13°; C8-C9-C10-C11 99°; C9-C10-C11-C12 -176°; C10-C11-C12-O13 -11°; C11-C12-O14-H30 179°", "delta_e_ev": 0.008}
{"conformer": "3", "shape": "C1-C2-C4-C5 15°; C8-C9-C10-C11 98°; C9-C10-C11-C12 161°; C10-C11-C12-O13 110°; C11-C12-O14-H30 -2°; hydrogen bond O14-H···O3 1.87 Å", "delta_e_ev": 0.013}
{"conformer": "4", "shape": "C1-C2-C4-C5 -8°; C8-C9-C10-C11 92°; C9-C10-C11-C12 -56°; C10-C11-C12-O13 -72°; C11-C12-O14-H30 3°; hydrogen bond O14-H···N16 1.86 Å", "delta_e_ev": 0.051}
{"conformer": "5", "shape": "C1-C2-C4-C5 -18°; C8-C9-C10-C11 -100°; C9-C10-C11-C12 79°; C10-C11-C12-O13 6°; C11-C12-O14-H30 -178°", "delta_e_ev": 0.055}

CC(=O)c1ccccc1C[C@@H](O)c1ccc2ccccc2n1:

{"conformer": "1", "shape": "C1-C2-C4-C5 -18°; C8-C9-C10-C11 -91°; C9-C10-C11-O12 66°; C10-C11-O12-H33 112°; C10-C11-C13-C14 69°; hydrogen bond O12-H···N22 1.97 Å", "delta_e_ev": 0.000}
{"conformer": "2", "shape": "C1-C2-C4-C5 -32°; C8-C9-C10-C11 82°; C9-C10-C11-O12 -61°; C10-C11-O12-H33 108°; C10-C11-C13-C14 72°; hydrogen bond O12-H···N22 1.99 Å", "delta_e_ev": 0.017}
{"conformer": "3", "shape": "C1-C2-C4-C5 31°; C8-C9-C10-C11 81°; C9-C10-C11-O12 62°; C10-C11-O12-H33 21°; C10-C11-C13-C14 -111°; hydrogen bond O12-H···O3 1.84 Å", "delta_e_ev": 0.055}
{"conformer": "4", "shape": "C1-C2-C4-C5 -47°; C8-C9-C10-C11 96°; C9-C10-C11-O12 60°; C10-C11-O12-H33 106°; C10-C11-C13-C14 71°; hydrogen bond O12-H···N22 1.97 Å", "delta_e_ev": 0.092}